A relaxed molecule: calculated positions (Å); atoms in the order of the SMILES, hydrogens last

18
C7H10O
C -2.426 1.079 1.463
C -1.692 0.075 1.946
O -0.595 -0.492 1.394
C -0.183 0.050 0.157
C 1.031 -0.672 -0.343
C 1.588 -1.686 0.329
C 1.591 -0.222 -1.615
C 1.116 0.779 -2.365
H -2.218 1.577 0.530
H -3.275 1.410 2.038
H -1.927 -0.403 2.886
H -0.996 -0.038 -0.572
H 0.036 1.117 0.278
H 1.184 -2.028 1.268
H 2.463 -2.183 -0.065
H 2.464 -0.768 -1.956
H 0.249 1.356 -2.076
H 1.591 1.043 -3.298

Bonds of each atom but hydrogen, with their lengths:
C1: C2 1.334, H9 1.078, H10 1.077
C2: C1 1.334, O3 1.353, H11 1.080
O3: C2 1.353, C4 1.412
C4: O3 1.412, C5 1.498, H12 1.096, H13 1.096
C5: C4 1.498, C6 1.338, C7 1.461
C6: C5 1.338, H14 1.078, H15 1.081
C7: C5 1.461, C8 1.338, H16 1.085
C8: C7 1.338, H17 1.081, H18 1.080

Double bonds: C1=C2, C5=C6, C7=C8

SMILES: C=COCC(=C)C=C